Conformers of CCO[C@]1(C(=O)CC(=O)c2ccoc2)CCCN[C@@H](C=O)C1 (calculated, isolated molecules, atoms numbered as in the SMILES, hydrogens last, ±0.4 kJ/mol):

conformer: shape | ΔE (kJ/mol)
1: C1-C2-O3-C4 167°; C2-O3-C4-C5 -65°; O3-C4-C5-O6 144°; C4-C5-C7-C8 -110°; C5-C7-C8-O9 99° | 0.00
2: C1-C2-O3-C4 -178°; C2-O3-C4-C5 65°; O3-C4-C5-O6 -121°; C4-C5-C7-C8 -161°; C5-C7-C8-O9 -92° | 4.45
3: C1-C2-O3-C4 110°; C2-O3-C4-C5 58°; O3-C4-C5-O6 -135°; C4-C5-C7-C8 -180°; C5-C7-C8-O9 -97°; hydrogen bond N18-H···O21 2.18 Å | 7.52
4: C1-C2-O3-C4 176°; C2-O3-C4-C5 174°; O3-C4-C5-O6 146°; C4-C5-C7-C8 67°; C5-C7-C8-O9 -132°; hydrogen bond N18-H···O21 2.15 Å | 10.25